Calculated conformers (gas phase, atoms numbered as in the SMILES, hydrogens last, ±0.4 kJ/mol)

C=C/C=C(\C(=O)C#CC)[S@](C)=O

conformer: shape, energy above the lowest (kJ/mol)
1: C1-C2-C3-C4 179°; C3-C4-C5-O6 -176°; C3-C4-S10-C11 109°, 0.00
2: C1-C2-C3-C4 -180°; C3-C4-C5-O6 -22°; C3-C4-S10-C11 114°, 1.82
3: C1-C2-C3-C4 178°; C3-C4-C5-O6 39°; C3-C4-S10-C11 -131°, 17.05

C=C/C=C(/C(=O)C#N)C(C)C

1: C1-C2-C3-C4 -180°; C3-C4-C5-O6 -180°; C3-C4-C9-C10 -118°, 0.00
2: C1-C2-C3-C4 180°; C3-C4-C5-O6 -179°; C3-C4-C9-C10 -63°, 3.67
3: C1-C2-C3-C4 -44°; C3-C4-C5-O6 -175°; C3-C4-C9-C10 112°, 15.35
4: C1-C2-C3-C4 179°; C3-C4-C5-O6 -15°; C3-C4-C9-C10 -105°, 16.20
5: C1-C2-C3-C4 180°; C3-C4-C5-O6 -8°; C3-C4-C9-C10 -66°, 16.31

C=C/C=C(\C(=O)C#N)C(C)C

1: C1-C2-C3-C4 -179°; C3-C4-C5-O6 -173°; C3-C4-C9-C10 -105°, 0.00
2: C1-C2-C3-C4 180°; C3-C4-C5-O6 -160°; C3-C4-C9-C10 -128°, 3.42
3: C1-C2-C3-C4 -179°; C3-C4-C5-O6 -29°; C3-C4-C9-C10 132°, 5.61
4: C1-C2-C3-C4 -45°; C3-C4-C5-O6 153°; C3-C4-C9-C10 28°, 13.61
5: C1-C2-C3-C4 -48°; C3-C4-C5-O6 -83°; C3-C4-C9-C10 -125°, 27.67